Tautomers, calculated (isolated molecules, 298.15 K, ±0.02 eV)

tautomer A: tautomer B | ΔH (A to B) (eV) | ΔG (A to B) (eV) | B at equilibrium (%)
- CC(CC(C)(C)C)=C(O)N=[N+]=[N-]: CC(CC(C)(C)C)C(=O)N=[N+]=[N-] | -0.818 | -0.806 | >99
- CC(C)(C)C=CCC(=O)C=C(N)O: CC(C)(C)CC=CC(=O)CC(N)=O | -0.292 | -0.324 | >99
- CC(C)(C)C=CCC(O)=CC(N)=O: CC(C)(C)CC=CC(=O)CC(N)=O | -0.073 | -0.063 | 92
- CC(C)(C)C=CCC(O)=CC(=N)O: CC(C)(C)CC=CC(=O)CC(N)=O | -0.706 | -0.747 | >99
- CC(C)(C)C=CC=C(O)CC(=N)O: CC(C)(C)CC=CC(=O)CC(N)=O | -0.939 | -0.936 | >99